Geometry and vibrations, calculated (gas phase, Å, at the energy minimum):

SC1=CCC[C@H]1C1CC1, C8H12S

21
C8H12S
H -2.3987 -1.3265 -0.1083
H 0.4577 -2.1870 -0.6185
H -0.5179 0.2160 1.7899
H 1.0716 -1.4944 0.8802
C 1.0452 1.0531 -0.4257
H -2.6987 1.3697 1.3903
C 0.0176 -0.0556 -0.3159
H 2.2847 -1.2089 -1.8843
H 3.1039 -1.3965 -0.3433
C -0.9673 0.0889 0.8119
C -2.2363 -0.7132 0.7662
H -0.4297 2.6292 0.4125
H -0.5493 -0.0901 -1.2552
C 2.2666 0.5793 -0.6967
C 2.2538 -0.9193 -0.8300
S 0.6247 2.7541 -0.4009
C 0.9141 -1.3004 -0.1821
C -2.2861 0.7788 0.5864
H 3.1425 1.1912 -0.8592
H -2.4841 1.1574 -0.4058
H -2.6143 -1.1257 1.6884

Vibrational wavenumbers, cm⁻¹: 87, 96, 144, 206, 236, 247, 273, 342, 413, 486, 520, 631, 771, 812, 819, 833, 871, 887, 920, 930, 960, 974, 996, 1023, 1051, 1074, 1078, 1119, 1140, 1156, 1203, 1210, 1224, 1235, 1268, 1294, 1321, 1329, 1351, 1430, 1473, 1488, 1506, 1517, 1650, 2706, 2990, 3023, 3050, 3084, 3111, 3140, 3143, 3148, 3199, 3227, 3240
Zero-point energy: 470.5 kJ/mol
Entropy at 298.15 K (vibrations below 60 cm^-1 counted as 60): 393.1 J/(mol K)
Rotational constants (GHz): 1.720, 1.266, 0.762

C#Cc1ccc(-c2ccc(N)cc2)[nH]1, C12H10N2

24
C12H10N2
H -1.7650 2.6856 3.9746
C 0.2621 -0.3684 -0.9919
H 0.4034 0.9176 -2.7576
H 0.3464 3.6804 1.2339
C -0.7130 2.1613 2.3212
C 0.3293 1.8252 0.1660
C -0.8049 0.0071 1.2310
C 0.9318 -3.6808 -2.2065
H -1.6850 0.4298 3.1380
H -1.1670 -1.0131 1.2311
C -1.1160 0.8258 2.3069
H 0.3836 -2.2251 0.0080
N 0.4012 -1.7228 -0.8605
C 0.7646 -1.2700 -3.0032
H 0.9697 -1.3992 -4.0511
C 0.4801 -0.0639 -2.3231
C 0.7168 -2.2895 -2.0734
H -1.0097 3.9575 3.2185
C 0.0134 2.6505 1.2327
H 1.2768 -5.9156 -2.4027
H 0.9115 2.2184 -0.6561
C -0.0733 0.4869 0.1419
C 1.1151 -4.8714 -2.3041
N -0.9720 2.9736 3.4264

Vibrational wavenumbers, cm⁻¹: 42, 67, 82, 136, 166, 216, 278, 295, 340, 375, 414, 427, 446, 504, 517, 544, 568, 573, 618, 645, 648, 656, 682, 686, 736, 790, 826, 834, 847, 865, 946, 950, 970, 1002, 1031, 1059, 1090, 1092, 1147, 1201, 1240, 1262, 1308, 1310, 1333, 1357, 1408, 1452, 1483, 1506, 1561, 1616, 1632, 1659, 1677, 2163, 3167, 3173, 3184, 3194, 3250, 3267, 3464, 3567, 3670, 3672
Zero-point energy: 495.8 kJ/mol
Entropy at 298.15 K (vibrations below 60 cm^-1 counted as 60): 452.9 J/(mol K)
Rotational constants (GHz): 2.374, 0.310, 0.278

CC(=O)OCC(=N)P(C)C, C6H12NO2P

22
C6H12NO2P
H -3.7839 0.1452 0.9345
H 1.6693 2.3413 -1.2201
O -0.9263 -0.3570 1.9328
H 3.4975 0.3570 0.7219
H 0.2521 -1.7458 0.4201
C -3.3056 -0.5572 1.6145
H 1.9233 1.6528 -2.8288
C 2.4232 0.1983 0.6356
H -3.8065 -1.5161 1.5060
H 3.3068 1.8583 -1.7459
H 2.1646 -0.6790 1.2254
C 2.2455 1.6155 -1.7906
N -0.5310 0.8577 -1.3940
H -1.5205 0.6396 -1.2558
C -0.3648 -1.3950 -0.4049
H 1.8939 1.0610 1.0383
O -1.7177 -1.2532 0.0274
C -1.8589 -0.6920 1.2526
P 2.0202 -0.0753 -1.1403
H -3.3882 -0.1972 2.6333
C 0.1898 -0.1054 -0.9772
H -0.3827 -2.1535 -1.1850

Vibrational wavenumbers, cm⁻¹: 31, 36, 47, 81, 90, 162, 167, 186, 209, 248, 288, 320, 325, 426, 471, 495, 605, 646, 689, 738, 793, 826, 834, 877, 901, 941, 960, 975, 1016, 1061, 1074, 1101, 1255, 1298, 1320, 1324, 1335, 1404, 1416, 1458, 1460, 1470, 1474, 1478, 1480, 1488, 1659, 1809, 3038, 3042, 3067, 3080, 3128, 3133, 3134, 3137, 3143, 3144, 3184, 3402
Zero-point energy: 468.8 kJ/mol
Entropy at 298.15 K (vibrations below 60 cm^-1 counted as 60): 472.8 J/(mol K)
Rotational constants (GHz): 2.355, 0.614, 0.571